## Proton affinities of O=C(Cc1ccccc1)NCc1ccccc1 (computed, gas phase, 298.15 K, ±0.6 kcal/mol)

ion formed: atom | proton affinity (kcal/mol)
[OH+]=C(Cc1ccccc1)NCc1ccccc1: O | 221.7